Enthalpies of isomers (computed, gas phase, 298.15 K, machine-learned potential, ±0.02 eV)

**C6H8O3S**

isomer: relative enthalpy (eV)
- O=C(O)CCC(=O)/C=C\S: 0.000
- CC(=O)[C@@H]1COC(=O)[C@H]1S: 0.086
- O=C(O)CC(=O)/C=C/CS: 0.289
- CC(=O)COC(=O)/C=C\S: 0.516
- CSCC(=O)C(=O)CC=O: 0.975
- C=C/C=C/C(=O)S(C)(=O)=O: 1.816
- C[S@@](=O)C1=C[C@@H](C(=O)O)C1: 1.963
- COc1ccc([S@@](C)=O)o1: 2.309
- C[S@@](=O)/C=C\C(C=O)C=O: 2.347
- O=CCOC(=S)C[C@@H]1CO1: 2.361
- C#CCCC(=O)S(C)(=O)=O: 2.571
- C[S@@](=O)C1=C[C@H]1CC(=O)O: 2.911

**C10H7N3O3**

- NC(=O)c1ccc2ccc([N+](=O)[O-])cc2n1: 0.000
- O=[N+]([O-])c1ccnc(Oc2ccccc2)n1: 1.486
- N#CC[C@@](O)(C#N)c1ccc([N+](=O)[O-])cc1: 1.780
- O=[N+]([O-])/C(=N\O)c1cccc2ncccc12: 2.769